# Electron affinities of radicals, calculated (isolated molecules, 298.15 K, ±1.9 kJ/mol)

| radical | anion | electron affinity (kJ/mol) |
| --- | --- | --- |
| CC(=O)[C]1C=CCC1 | CC(=O)[C-]1C=CCC1 | 138 |
| [CH2]C(=O)C1C=CCC1 | [CH2-]C(=O)C1C=CCC1 | 185 |
| [O]CCCC(=O)S | O=C(S)CCC[O-] | 210 |
| O=C(S)[CH]CCO | O=C(S)[CH-]CCO | 240 |
| COCCN(C=O)C[O] | COCCN(C=O)C[O-] | 264 |
| O=C1[CH]C(F)CN1F | O=C1[CH-]C(F)CN1F | 268 |
| O=C([S])CCCO | O=C([S-])CCCO | 310 |